Binding of pairs of molecules, computed (isolated molecules, best geometry found, against the relaxed molecules far apart, from a machine-learned potential, ±0.1 kcal/mol)

pair: binding energy (kcal/mol)
O=[N+]([O-])[C@@H]1CO1 with 2-pyridone (O=c1cccc[nH]1): 7.4
N/C=C/C1CC1 with acetic acid (CC(=O)O): 10.4
chlorobenzene (Clc1ccccc1) with urea (NC(N)=O): 4.4
OCCCCS with hydrogen bromide (Br): 6.0
OCCF with hydrogen chloride (Cl): 6.5
methanol (CO) with OC=O: 11.1
acetaldehyde (CC=O) with [SiH4]: 2.0
CC(=O)[C@@H](C)F with dimethyl ether (COC): 5.2
CC(=C=O)CO with tetrahydrofuran (C1CCOC1): 9.2
O=C(CCl)NO with benzonitrile (N#Cc1ccccc1): 6.8
[SiH3]C/C=C/CCl with acetic acid (CC(=O)O): 5.2
O=C(Br)C1CC1 with hydrogen cyanide (C#N): 4.2